**Electron affinities of radicals (computed, isolated molecules, 298.15 K, from a machine-learned potential, ±2 kJ/mol)**

| radical | anion | electron affinity (kJ/mol) |
| --- | --- | --- |
| [CH2]C(=O)C1=CCCC1C(N)=O | [CH2-]C(=O)C1=CCCC1C(N)=O | 242.5 |
| CC(=O)C1=CCC[C]1C(N)=O | CC(=O)C1=CCC[C-]1C(N)=O | 150.5 |
| CC(=O)C1=CCCC1C([NH])=O | CC(=O)C1=CCCC1C([NH-])=O | 299.4 |
| C=C(C)C([O])C=COc1ccccc1 | C=C(C)C([O-])C=COc1ccccc1 | 240.4 |
| [NH]CC1=CC1C(F)(F)F | [NH-]CC1=CC1C(F)(F)F | 132.2 |
| C[C](C(=O)O)C1CC1 | C[C-](C(=O)O)C1CC1 | 134.9 |
| CC(C([O])=O)C1CC1 | CC(C(=O)[O-])C1CC1 | 329.7 |